Conformers, calculated (gas phase, atoms numbered as in the SMILES, hydrogens last, ±0.4 kJ/mol)

CCO[C@]12CCC[C@H]1CCOC2

| conformer | shape | energy above the lowest (kJ/mol) |
| --- | --- | --- |
| 1 | C1-C2-O3-C4 170°; C2-O3-C4-C5 -72°; O3 on C4 equatorial; C5 on C4 axial; C7 on C8 equatorial | 0.00 |
| 2 | C1-C2-O3-C4 166°; C2-O3-C4-C5 159°; O3 on C4 equatorial; C5 on C4 axial; C7 on C8 equatorial | 0.96 |
| 3 | C1-C2-O3-C4 -165°; C2-O3-C4-C5 55°; O3 on C4 equatorial; C5 on C4 axial; C7 on C8 equatorial | 7.98 |
| 4 | C1-C2-O3-C4 -68°; C2-O3-C4-C5 -36°; O3 on C4 equatorial; C5 on C4 axial; C7 on C8 equatorial | 8.31 |
| 5 | C1-C2-O3-C4 167°; C2-O3-C4-C5 -76° | 10.54 |

CC(=O)N[P@H]CC(F)F

| conformer | shape | energy above the lowest (kJ/mol) |
| --- | --- | --- |
| 1 | C1-C2-N4-P5 177°; C2-N4-P5-C6 55°; N4-P5-C6-C7 -107°; P5-C6-C7-F8 -60° | 0.00 |
| 2 | C1-C2-N4-P5 178°; C2-N4-P5-C6 73°; N4-P5-C6-C7 -41°; P5-C6-C7-F8 -170° | 1.05 |
| 3 | C1-C2-N4-P5 -175°; C2-N4-P5-C6 53°; N4-P5-C6-C7 83°; P5-C6-C7-F8 -58° | 1.49 |
| 4 | C1-C2-N4-P5 174°; C2-N4-P5-C6 60°; N4-P5-C6-C7 75°; P5-C6-C7-F8 179° | 3.39 |
| 5 | C1-C2-N4-P5 174°; C2-N4-P5-C6 60°; N4-P5-C6-C7 178°; P5-C6-C7-F8 -64° | 6.07 |

C#C[C@H]1CCC(=O)[C@H](Cc2ccccc2)C1

| conformer | shape | energy above the lowest (kJ/mol) |
| --- | --- | --- |
| 1 | C6-C8-C9-C10 174°; C8-C9-C10-C11 105° | 0.00 |
| 2 | C6-C8-C9-C10 78°; C8-C9-C10-C11 -93° | 2.08 |
| 3 | C6-C8-C9-C10 -81°; C8-C9-C10-C11 82° | 2.09 |
| 4 | C6-C8-C9-C10 173°; C8-C9-C10-C11 -74° | 8.18 |

O/N=C/n1nnc(Cl)n1

| conformer | shape | energy above the lowest (kJ/mol) |
| --- | --- | --- |
| 1 | H10-O1-N2-C3 -180°; N2-C3-N4-N5 -179° | 0.00 |
| 2 | H10-O1-N2-C3 180°; N2-C3-N4-N5 0° | 3.69 |

O/N=C\n1nnc(Cl)n1

| conformer | shape | energy above the lowest (kJ/mol) |
| --- | --- | --- |
| 1 | H10-O1-N2-C3 0°; N2-C3-N4-N5 -180°; hydrogen bond O1-H···N9 1.85 Å | 0.00 |
| 2 | H10-O1-N2-C3 -180°; N2-C3-N4-N5 179° | 2.34 |
| 3 | H10-O1-N2-C3 -180°; N2-C3-N4-N5 1° | 3.15 |

C=C/C=C/c1ccc(N)cc1

| conformer | shape | energy above the lowest (kJ/mol) |
| --- | --- | --- |
| 1 | C1-C2-C3-C4 180°; C3-C4-C5-C6 -2°; C7-C8-N9-H19 157° | 0.00 |
| 2 | C1-C2-C3-C4 -30°; C3-C4-C5-C6 169°; C7-C8-N9-H19 -27° | 13.40 |